# Vibrations (calculated, gas phase, harmonic)

## C1CC[C@@H]2CCCSC[C@H]2CC1, C11H20S

Vibrational wavenumbers, cm⁻¹: 57, 100, 158, 183, 204, 249, 269, 292, 304, 320, 372, 394, 422, 462, 501, 518, 586, 676, 747, 766, 794, 805, 819, 842, 873, 896, 916, 953, 977, 988, 1009, 1034, 1051, 1061, 1082, 1101, 1121, 1138, 1155, 1159, 1190, 1222, 1232, 1238, 1250, 1269, 1290, 1294, 1312, 1327, 1333, 1351, 1358, 1371, 1377, 1386, 1393, 1395, 1401, 1408, 1418, 1460, 1470, 1487, 1489, 1490, 1495, 1501, 1507, 1510, 2992, 3009, 3011, 3014, 3021, 3023, 3028, 3029, 3031, 3035, 3040, 3051, 3054, 3063, 3065, 3071, 3076, 3082, 3088, 3094
Zero-point energy: 774 kJ/mol
Entropy at 298.15 K (vibrations below 60 cm^-1 counted as 60): 436.1 J/(mol K)
Rotational constants (GHz): 1.394, 0.564, 0.458

## C1CC[C@@H]2CCCSC[C@H]2NC1, C10H19NS

Vibrational wavenumbers, cm⁻¹: 80, 93, 153, 180, 222, 241, 267, 290, 312, 322, 352, 402, 437, 471, 504, 545, 562, 700, 736, 744, 755, 782, 838, 848, 882, 906, 927, 961, 981, 998, 1012, 1048, 1067, 1090, 1105, 1113, 1118, 1154, 1174, 1187, 1192, 1225, 1232, 1264, 1276, 1288, 1294, 1305, 1323, 1327, 1353, 1354, 1376, 1382, 1386, 1390, 1401, 1402, 1423, 1459, 1471, 1486, 1487, 1490, 1498, 1500, 1505, 1517, 2929, 2978, 2996, 3011, 3021, 3027, 3029, 3038, 3040, 3050, 3060, 3067, 3068, 3078, 3081, 3082, 3089, 3108, 3540
Zero-point energy: 744 kJ/mol
Entropy at 298.15 K (vibrations below 60 cm^-1 counted as 60): 433.7 J/(mol K)
Rotational constants (GHz): 1.545, 0.543, 0.436